## Reaction energies, calculated (gas phase, 298.15 K, ±3 kJ/mol)

| reaction | type | reaction enthalpy (kJ/mol) | ΔG (kJ/mol) |
| --- | --- | --- | --- |
| CSCBOC(F)(F)F + hydrogen peroxide (OO) = CS(=O)CBOC(F)(F)F + water (O) | oxidation of the sulfur atom with hydrogen peroxide | -209 | -204 |
| CSCB[Si](C)(C)C + hydrogen peroxide (OO) = CS(=O)CB[Si](C)(C)C + water (O) | oxidation of the sulfur atom with hydrogen peroxide | -225 | -216 |
| C[Si](C)(C)CBCO + chlorine (ClCl) = C[Si](C)(C)C(Cl)BCO + hydrogen chloride (Cl) | chlorination of a saturated carbon | -103 | -103 |